Electron affinities of radicals (calculated, gas phase, 298.15 K, ±0.019 eV)

| radical | anion | electron affinity (eV) |
| --- | --- | --- |
| [C]#CCC#CCF | [C-]#CCC#CCF | 3.195 |